## Conformers of Nc1ccc([C@H]2CC[C@@H](c3ccccc3)C2)cc1 (calculated, isolated molecules, atoms numbered as in the SMILES, hydrogens last, ±0.4 kJ/mol)

conformer	shape	energy above the lowest (kJ/mol)
1	H19-N1-C2-C3 -156°; C4-C5-C6-C7 119°; C8-C9-C10-C11 54°	0.0
2	H19-N1-C2-C3 29°; C4-C5-C6-C7 -57°; C8-C9-C10-C11 -126°	0.1
3	H19-N1-C2-C3 157°; C4-C5-C6-C7 -52°; C8-C9-C10-C11 -117°	0.3
4	H19-N1-C2-C3 -157°; C4-C5-C6-C7 -53°; C8-C9-C10-C11 -118°	0.5
5	H19-N1-C2-C3 156°; C4-C5-C6-C7 123°; C8-C9-C10-C11 -53°	3.3